Geometry and vibrations of CP(C)[C@H](Cl)CCS, C5H12ClPS, computed (isolated molecules, Å, at the energy minimum)

20
CP(C)[C@H](Cl)CCS
C 0.1280 1.3370 -0.7695
H 1.1684 1.6696 -0.7655
C 0.4998 -2.0066 -1.2363
Cl -1.7355 -0.2280 0.4646
H -0.3340 -2.4039 1.5138
S -0.6205 3.4644 0.9102
H 0.1947 0.7887 1.3011
H -0.5552 -2.2294 -1.0798
H -0.5511 3.2646 -1.4273
C 0.7215 -2.1380 1.5546
H 0.9304 -1.6335 2.4974
H 0.6213 -1.4560 -2.1676
C -0.0121 0.3115 0.3429
H 1.0536 -2.9405 -1.3289
H -1.3645 2.6399 1.6563
H -1.8321 2.2612 -0.7662
H -0.0622 0.8578 -1.7334
H 1.3245 -3.0446 1.5190
P 1.2156 -1.0601 0.1599
C -0.7906 2.5460 -0.6453

Frequencies (harmonic, cm-1): 49, 58, 105, 159, 190, 195, 201, 219, 247, 275, 285, 341, 396, 440, 609, 684, 693, 735, 746, 791, 834, 877, 900, 926, 970, 976, 1053, 1106, 1174, 1210, 1247, 1296, 1316, 1330, 1341, 1384, 1464, 1468, 1470, 1473, 1476, 1482, 2700, 3030, 3034, 3036, 3074, 3080, 3087, 3125, 3126, 3129, 3132, 3138
Zero-point energy: 101.3 kcal/mol
Entropy at 298.15 K (vibrations below 60 cm^-1 counted as 60): 443.6 J/(mol K)
Rotational constants (GHz): 1.979, 0.623, 0.596